Geometry and vibrations, computed (gas phase, Å, at the energy minimum)

C=C[C@H](OC/C=C/OC(F)(F)F)SC, C8H11F3O2S

Harmonic vibrations (cm^-1): 9, 18, 42, 55, 61, 83, 110, 137, 150, 189, 220, 227, 261, 268, 345, 378, 418, 446, 465, 556, 570, 625, 630, 689, 715, 728, 785, 793, 911, 936, 947, 950, 971, 983, 1006, 1020, 1032, 1048, 1150, 1159, 1173, 1206, 1256, 1262, 1269, 1312, 1320, 1326, 1346, 1354, 1362, 1433, 1450, 1470, 1493, 1518, 1690, 1751, 2992, 3003, 3033, 3054, 3148, 3154, 3161, 3183, 3193, 3241, 3257
Zero-point energy: 116.5 kcal/mol
Entropy at 298.15 K (vibrations below 60 cm^-1 counted as 60): 538.4 J/(mol K)
Rotational constants (GHz): 1.089, 0.245, 0.238

25
C=C[C@H](OC/C=C/OC(F)(F)F)SC C8H11F3O2S
O 1.82 1.54 2.51
H -2.82 -2.70 0.16
C 1.33 0.80 1.45
H -2.65 0.31 -1.79
H 0.53 -2.00 -2.16
H 0.31 0.45 1.53
F -0.07 2.63 2.92
S -0.61 -0.14 -2.99
C 0.91 1.89 3.43
C -1.78 0.89 -2.09
H 3.14 0.91 0.42
O 0.37 -0.73 -0.55
C -1.93 -2.13 -0.05
C -0.19 -1.34 -1.68
H 1.72 0.36 -1.66
C 1.69 -0.26 -0.76
C -1.41 -2.11 -1.28
H -1.30 1.32 -1.21
F 1.52 2.60 4.37
H -1.47 -1.58 0.76
F 0.33 0.83 4.01
H -2.08 1.69 -2.76
H 2.36 -1.11 -0.91
C 2.13 0.53 0.42
H -1.87 -2.66 -2.09

C=C[C@H](OC/C=C\OC(F)(F)F)c1ccccc1, C13H13F3O2

Harmonic vibrations (cm^-1): 10, 15, 25, 30, 68, 81, 94, 119, 148, 179, 236, 267, 297, 323, 357, 364, 408, 427, 440, 457, 514, 536, 567, 621, 626, 638, 646, 697, 712, 732, 760, 768, 862, 865, 897, 936, 943, 944, 952, 978, 991, 1006, 1018, 1019, 1028, 1051, 1059, 1101, 1118, 1154, 1161, 1173, 1198, 1206, 1228, 1254, 1273, 1305, 1308, 1322, 1326, 1334, 1353, 1374, 1388, 1443, 1460, 1484, 1505, 1533, 1633, 1654, 1686, 1731, 2998, 3056, 3109, 3140, 3161, 3171, 3182, 3193, 3194, 3205, 3221, 3223, 3235
Zero-point energy: 149.4 kcal/mol
Entropy at 298.15 K (vibrations below 60 cm^-1 counted as 60): 555.1 J/(mol K)
Rotational constants (GHz): 0.928, 0.182, 0.172

31
C=C[C@H](OC/C=C\OC(F)(F)F)c1ccccc1 C13H13F3O2
H -5.02 -0.35 -0.75
C -2.93 -0.34 -0.30
F 4.80 2.16 1.48
C -0.42 -0.35 0.07
O -0.84 -0.05 1.40
H 2.15 -0.89 -0.70
H 2.45 2.87 1.44
H -4.70 -0.53 -3.19
C 4.13 1.10 1.04
C 0.33 -1.65 0.03
C -1.64 -0.39 -0.82
H 2.10 -2.71 -0.41
C -1.46 -0.50 -2.20
H -0.23 -2.52 0.36
F 4.90 0.04 1.16
H 0.25 0.45 -0.28
H -3.07 -0.25 0.76
F 3.89 1.30 -0.26
C -4.03 -0.39 -1.16
H -0.21 0.29 3.26
H 1.01 -0.47 2.23
C 0.78 1.64 1.94
H -0.46 -0.55 -2.60
C -2.55 -0.55 -3.05
O 3.00 0.88 1.73
C 1.60 -1.76 -0.38
C 2.06 1.89 1.67
H -2.40 -0.63 -4.12
H 0.10 2.47 1.91
C 0.23 0.28 2.27
C -3.84 -0.49 -2.53

C=C[C@H](OC/C=C/OC)C(=O)O, C8H12O4

Harmonic vibrations (cm^-1): 24, 50, 53, 67, 102, 134, 190, 208, 237, 261, 311, 315, 332, 411, 419, 503, 587, 620, 630, 675, 706, 759, 823, 933, 949, 955, 966, 975, 1012, 1018, 1027, 1070, 1153, 1175, 1184, 1212, 1238, 1261, 1278, 1289, 1311, 1315, 1353, 1378, 1409, 1438, 1443, 1478, 1504, 1516, 1523, 1692, 1711, 1848, 3008, 3011, 3028, 3065, 3098, 3154, 3167, 3190, 3191, 3205, 3250, 3679
Zero-point energy: 123.1 kcal/mol
Entropy at 298.15 K (vibrations below 60 cm^-1 counted as 60): 480.1 J/(mol K)
Rotational constants (GHz): 1.882, 0.385, 0.344

24
C=C[C@H](OC/C=C/OC)C(=O)O C8H12O4
H -0.27 -0.18 -2.72
H 2.06 -0.87 -0.13
C 0.27 1.59 1.80
C -1.19 1.67 3.63
O -0.51 -2.75 -3.45
C 1.56 -1.14 -2.15
H -0.94 1.33 -1.17
H 0.75 1.20 -0.67
H -1.15 1.96 4.67
C -0.66 -2.23 -2.39
H 1.29 1.79 1.49
C 2.41 -1.07 -1.13
H -1.65 0.91 1.24
H -1.41 -2.11 -0.69
C -0.64 1.11 0.94
C -0.26 0.84 -0.46
H -1.46 0.61 3.54
H 1.89 -1.37 -3.15
H 3.46 -1.24 -1.28
O -1.46 -2.72 -1.44
C 0.07 -0.94 -2.00
O 0.10 1.90 3.10
H -1.94 2.27 3.10
O -0.31 -0.57 -0.70

C=C[C@H](OC/C=C\OC)C(=O)O, C8H12O4

Harmonic vibrations (cm^-1): 41, 66, 73, 95, 114, 118, 162, 178, 213, 230, 254, 340, 367, 377, 474, 572, 580, 645, 652, 668, 680, 756, 777, 920, 934, 953, 955, 959, 986, 1007, 1025, 1071, 1122, 1152, 1166, 1190, 1229, 1234, 1284, 1296, 1311, 1319, 1374, 1388, 1399, 1438, 1444, 1490, 1503, 1510, 1520, 1693, 1712, 1836, 3032, 3060, 3060, 3113, 3130, 3152, 3161, 3165, 3179, 3204, 3258, 3688
Zero-point energy: 123.0 kcal/mol
Entropy at 298.15 K (vibrations below 60 cm^-1 counted as 60): 475.6 J/(mol K)
Rotational constants (GHz): 1.302, 0.691, 0.616

24
C=C[C@H](OC/C=C\OC)C(=O)O C8H12O4
H -0.02 2.07 0.42
H -2.55 -1.13 -1.42
H -0.78 -0.60 3.63
C 0.05 -1.39 -0.75
C 0.73 1.71 -0.28
H 0.97 -0.89 3.81
O 0.36 0.28 2.21
C -1.92 -0.30 -1.71
C -2.21 0.45 -2.77
H 2.76 0.81 -0.01
C 0.14 -0.81 3.10
C 1.78 0.91 0.43
H 2.31 -0.39 2.02
O -0.25 -2.30 -0.03
H 1.15 -0.59 -2.01
H -1.58 1.28 -3.05
H -1.06 0.14 0.20
O 0.07 0.97 -1.32
C -0.73 -0.07 -0.82
H -3.08 0.24 -3.37
C 1.55 0.23 1.56
O 1.07 -1.46 -1.61
H 0.04 -1.74 2.54
H 1.18 2.56 -0.78

C=C[C@H](OC/C=C/OC)C(=O)OC, C9H14O4

Harmonic vibrations (cm^-1): 22, 40, 66, 74, 90, 118, 150, 157, 182, 219, 240, 264, 278, 324, 338, 354, 384, 413, 535, 583, 614, 648, 700, 794, 831, 930, 938, 954, 964, 973, 996, 1017, 1022, 1042, 1088, 1138, 1182, 1185, 1186, 1209, 1216, 1231, 1258, 1290, 1308, 1316, 1326, 1373, 1392, 1416, 1443, 1476, 1479, 1496, 1501, 1503, 1507, 1520, 1693, 1706, 1815, 2997, 3003, 3026, 3064, 3096, 3107, 3145, 3161, 3162, 3178, 3180, 3183, 3214, 3261
Zero-point energy: 140.5 kcal/mol
Entropy at 298.15 K (vibrations below 60 cm^-1 counted as 60): 507.6 J/(mol K)
Rotational constants (GHz): 1.094, 0.577, 0.428

27
C=C[C@H](OC/C=C/OC)C(=O)OC C9H14O4
H 0.58 -1.33 2.28
H 0.87 -4.35 -2.12
C -1.37 2.91 1.43
O -0.36 -1.90 0.53
H 0.23 2.40 -1.77
C 0.08 1.16 2.01
H -1.12 -1.82 2.37
H 1.07 0.93 2.37
O -0.11 2.49 1.93
C 0.10 -0.16 -1.11
H -1.35 3.99 1.40
C 0.61 -1.38 -0.33
H -0.22 -3.97 -0.67
H -2.17 2.57 2.09
H -1.55 2.50 0.43
O 1.15 0.55 -1.56
C 1.04 -2.42 -1.33
H 1.49 -1.04 0.23
C 0.79 1.68 -2.36
C -0.79 0.19 1.71
O -1.05 0.10 -1.34
H 0.19 1.37 -3.21
H 1.79 -2.09 -2.04
C 0.53 -3.65 -1.38
H -1.78 0.41 1.32
C -0.40 -1.24 1.80
H 1.73 2.11 -2.69